# Isomers, computed (isolated molecules, 298.15 K, ±0.3 kcal/mol)

## C18H25N3O2S

{"isomer": "CCO[C@@H]1CCS[C@@]2(CNc3conc3C#N)[C@@H]1[C@H](C)[C@@H]1CC[C@@H]12", "relative_enthalpy_kcal_per_mol": 0.0}
{"isomer": "CCO[C@@H]1CCS[C@@]2(CNc3conc3C#N)[C@H]1[C@@H](C)[C@@H]1CC[C@@H]12", "relative_enthalpy_kcal_per_mol": 7.1}
{"isomer": "CCO[C@@H]1CCS[C@@]2(CNc3conc3C#N)[C@@H]1[C@H](C)[C@@H]1CC[C@H]12", "relative_enthalpy_kcal_per_mol": 20.3}
{"isomer": "CCO[C@@H]1CCS[C@@]2(CNc3conc3C#N)[C@H]1[C@@H](C)[C@H]1CC[C@@H]12", "relative_enthalpy_kcal_per_mol": 24.0}

## C13H16O

{"isomer": "C=C(CO/C=C/C)Cc1ccccc1", "relative_enthalpy_kcal_per_mol": 0.0}
{"isomer": "C=C(CO/C=C\\C)Cc1ccccc1", "relative_enthalpy_kcal_per_mol": 0.2}

## C16H18ClFN2O3S

{"isomer": "C[C@@H](c1cc(C[C@@H](F)OCCc2ccsc2)cnn1)[C@H](Cl)C(=O)O", "relative_enthalpy_kcal_per_mol": 0.0}
{"isomer": "C[C@@H](c1cc(C[C@H](F)OCCc2ccsc2)cnn1)[C@H](Cl)C(=O)O", "relative_enthalpy_kcal_per_mol": 0.3}
{"isomer": "C[C@@H](c1cc(C[C@@H](F)OCCc2ccsc2)cnn1)[C@@H](Cl)C(=O)O", "relative_enthalpy_kcal_per_mol": 0.8}
{"isomer": "C[C@@H](c1cc(C[C@H](F)OCCc2ccsc2)cnn1)[C@@H](Cl)C(=O)O", "relative_enthalpy_kcal_per_mol": 0.9}